Enthalpies of homolysis (calculated, gas phase, 298.15 K, machine-learned potential, ±0.6 kcal/mol)

**C#CCCN(C)C(=O)C[N+](=O)[O-]**

bond,radicals formed,enthalpy of homolysis (kcal/mol)
C-N,C#CCCN(C)C([CH2])=O + O=[N+][O-],53.9
C-C,C#C[CH2] + [CH2]N(C)C(=O)C[N+](=O)[O-],72.5
C-C,C#CCCN(C)[C]=O + [CH2][N+](=O)[O-],82.4
C-N,C#CCC[N]C(=O)C[N+](=O)[O-] + [CH3],89.7
C-H,C#C[CH]CN(C)C(=O)C[N+](=O)[O-] + [H],90.9
C-N,C#CC[CH2] + C[N]C(=O)C[N+](=O)[O-],92.2
C-N,C#CCC[N]C + O=[C]C[N+](=O)[O-],92.7
C-H,C#CCCN([CH2])C(=O)C[N+](=O)[O-] + [H],94.1
C-H,C#CC[CH]N(C)C(=O)C[N+](=O)[O-] + [H],95.8
C-H,C#CCCN(C)C(=O)[CH][N+](=O)[O-] + [H],97.2
C-C,[C]#C + [CH2]CN(C)C(=O)C[N+](=O)[O-],125.8
C-H,[C]#CCCN(C)C(=O)C[N+](=O)[O-] + [H],134.0

**COc1cccnc1P(=O)(OC)OC**

bond,radicals formed,enthalpy of homolysis (kcal/mol)
C-O,[CH3] + COP(=O)(OC)c1ncccc1[O],66.3
C-O,COc1cccnc1P([O])(=O)OC + [CH3],91.2
C-P,COc1[c]nccc1 + CO[P](=O)OC,92.3
C-H,[CH2]Oc1cccnc1P(=O)(OC)OC + [H],98.0
C-H,[CH2]OP(=O)(OC)c1ncccc1OC + [H],99.3
C-O,C[O] + COP(=O)(OC)c1[c]cccn1,101.1
C-H,COc1cc[c]nc1P(=O)(OC)OC + [H],108.6
O-P,COc1cccnc1[P](=O)OC + C[O],109.8
C-H,COc1[c]ccnc1P(=O)(OC)OC + [H],111.9
C-H,COc1c[c]cnc1P(=O)(OC)OC + [H],112.6

**CC(C)c1nc(CC(B(O)O)C2(CN)CN2)cs1**

bond,radicals formed,enthalpy of homolysis (kcal/mol)
C-C,[CH2]c1csc(C(C)C)n1 + NCC1([CH]B(O)O)CN1,67.2
C-C,[CH3] + C[CH]c1nc(CC(B(O)O)C2(CN)CN2)cs1,75.0
C-H,C[C](C)c1nc(CC(B(O)O)C2(CN)CN2)cs1 + [H],82.8
C-N,[CH2]C1(C(Cc2csc(C(C)C)n2)B(O)O)CN1 + [NH2],83.9
C-H,CC(C)c1nc([CH]C(B(O)O)C2(CN)CN2)cs1 + [H],87.2
C-C,CC(C)c1nc(CC(B(O)O)[C]2CN2)cs1 + [CH2]N,88.2
C-C,CC(C)c1nc(C[CH]B(O)O)cs1 + NC[C]1CN1,89.9
C-H,CC(C)c1nc(C[C](B(O)O)C2(CN)CN2)cs1 + [H],90.0
C-H,CC(C)c1nc(CC(B(O)O)C2([CH]N)CN2)cs1 + [H],92.2
N-H,CC(C)c1nc(CC(B(O)O)C2(CN)C[N]2)cs1 + [H],94.1
N-H,CC(C)c1nc(CC(B(O)O)C2(C[NH])CN2)cs1 + [H],100.5
C-C,C[CH]C + NCC1(C(Cc2cs[c]n2)B(O)O)CN1,102.6
C-H,[CH2]C(C)c1nc(CC(B(O)O)C2(CN)CN2)cs1 + [H],102.7
C-B,CC(C)c1nc(C[CH]C2(CN)CN2)cs1 + O[B]O,103.2
C-H,CC(C)c1nc(CC(B(O)O)C2(CN)[CH]N2)cs1 + [H],103.4
C-C,CC(C)c1n[c]cs1 + [CH2]C(B(O)O)C1(CN)CN1,105.7
O-H,CC(C)c1nc(CC(B([O])O)C2(CN)CN2)cs1 + [H],114.5
C-H,CC(C)c1nc(CC(B(O)O)C2(CN)CN2)[c]s1 + [H],118.3
B-O,CC(C)c1nc(CC([B]O)C2(CN)CN2)cs1 + [OH],150.3

**C#CCC=COC(C)=O**

bond,radicals formed,enthalpy of homolysis (kcal/mol)
C-O,C#CCC=C[O] + C[C]=O,73.8
C-H,C#C[CH]C=COC(C)=O + [H],78.0
C-C,C#C[CH2] + [CH]=COC(C)=O,91.6
C-C,C#CCC=CO[C]=O + [CH3],94.4
C-H,C#CCC=COC([CH2])=O + [H],98.4
C-O,[CH]=CCC#C + CC([O])=O,100.6
C-C,[C]#C + [CH2]C=COC(C)=O,108.4
C-H,C#CC[C]=COC(C)=O + [H],112.3
C-H,C#CCC=[C]OC(C)=O + [H],113.6
C-H,[C]#CCC=COC(C)=O + [H],133.4

**O=C(NC1CC1)c1cc(S)nnc1CCCc1cccnn1**

bond,radicals formed,enthalpy of homolysis (kcal/mol)
S-H,O=C(NC1CC1)c1cc([S])nnc1CCCc1cccnn1 + [H],81.7
C-C,[CH2]Cc1nnc(S)cc1C(=O)NC1CC1 + [CH2]c1cccnn1,82.8
C-C,[CH2]c1nnc(S)cc1C(=O)NC1CC1 + [CH2]Cc1cccnn1,82.9
C-S,O=C(NC1CC1)c1c[c]nnc1CCCc1cccnn1 + [SH],85.1
C-H,O=C(NC1CC1)c1cc(S)nnc1[CH]CCc1cccnn1 + [H],85.8
C-H,O=C(NC1CC1)c1cc(S)nnc1CC[CH]c1cccnn1 + [H],89.8
C-N,O=[C]c1cc(S)nnc1CCCc1cccnn1 + [NH]C1CC1,93.1
C-H,O=C(NC1CC1)c1cc(S)nnc1C[CH]Cc1cccnn1 + [H],94.0
C-C,O=[C]NC1CC1 + Sc1c[c]c(CCCc2cccnn2)nn1,97.4
N-H,O=C([N]C1CC1)c1cc(S)nnc1CCCc1cccnn1 + [H],100.5
C-C,O=C(NC1CC1)c1[c]nnc(S)c1 + [CH2]CCc1cccnn1,101.5
C-H,O=C(N[C]1CC1)c1cc(S)nnc1CCCc1cccnn1 + [H],101.7
C-N,[NH]C(=O)c1cc(S)nnc1CCCc1cccnn1 + [CH]1CC1,103.4
C-C,[CH2]CCc1nnc(S)cc1C(=O)NC1CC1 + [c]1cccnn1,104.4
C-H,O=C(NC1CC1)c1cc(S)nnc1CCCc1cc[c]nn1 + [H],107.1
C-H,O=C(NC1[CH]C1)c1cc(S)nnc1CCCc1cccnn1 + [H],108.2
C-H,O=C(NC1CC1)c1cc(S)nnc1CCCc1c[c]cnn1 + [H],109.2
C-H,O=C(NC1CC1)c1[c]c(S)nnc1CCCc1cccnn1 + [H],110.6
C-H,O=C(NC1CC1)c1cc(S)nnc1CCCc1[c]ccnn1 + [H],111.3

**COC(=O)C1C(=O)NC1OC**

bond,radicals formed,enthalpy of homolysis (kcal/mol)
C-O,COC(=O)C1C(=O)NC1[O] + [CH3],83.8
C-O,[CH3] + COC1NC(=O)C1C([O])=O,89.7
C-O,COC(=O)C1[CH]NC1=O + C[O],90.3
C-C,CO[C]=O + COC1[CH]C(=O)N1,93.1
C-H,[CH2]OC1NC(=O)C1C(=O)OC + [H],97.4
C-H,CO[C]1NC(=O)C1C(=O)OC + [H],98.6
C-H,COC(=O)[C]1C(=O)NC1OC + [H],98.7
C-H,[CH2]OC(=O)C1C(=O)NC1OC + [H],99.9
C-O,C[O] + COC1NC(=O)C1[C]=O,101.8
N-H,COC(=O)C1C(=O)[N]C1OC + [H],110.2

**CC(=O)Nc1oc(C)cc1C(=O)O**

bond,radicals formed,enthalpy of homolysis (kcal/mol)
C-N,C[C]=O + Cc1cc(C(=O)O)c([NH])o1,70.3
C-H,[CH2]c1cc(C(=O)O)c(NC(C)=O)o1 + [H],86.2
C-C,[CH3] + Cc1cc(C(=O)O)c(N[C]=O)o1,88.5
N-H,CC(=O)[N]c1oc(C)cc1C(=O)O + [H],89.9
C-H,[CH2]C(=O)Nc1oc(C)cc1C(=O)O + [H],97.8
C-O,CC(=O)Nc1oc(C)cc1[C]=O + [OH],111.1
O-H,CC(=O)Nc1oc(C)cc1C([O])=O + [H],112.0
C-C,CC(=O)Nc1o[c]cc1C(=O)O + [CH3],115.2
C-C,CC(=O)Nc1[c]cc(C)o1 + O=[C]O,118.3
C-N,CC([NH])=O + Cc1cc(C(=O)O)[c]o1,120.1
C-H,CC(=O)Nc1oc(C)[c]c1C(=O)O + [H],121.1

**COC(=O)C(C)C[N+](=O)[O-]**

bond,radicals formed,enthalpy of homolysis (kcal/mol)
C-N,[CH2]C(C)C(=O)OC + O=[N+][O-],61.8
C-C,C[CH]C(=O)OC + [CH2][N+](=O)[O-],82.6
C-C,COC(=O)[CH]C[N+](=O)[O-] + [CH3],85.7
C-O,[CH3] + CC(C[N+](=O)[O-])C([O])=O,89.3
C-C,CO[C]=O + C[CH]C[N+](=O)[O-],91.2
C-H,COC(=O)[C](C)C[N+](=O)[O-] + [H],91.9
C-H,COC(=O)C(C)[CH][N+](=O)[O-] + [H],97.6
C-H,[CH2]OC(=O)C(C)C[N+](=O)[O-] + [H],99.8
C-O,C[O] + CC([C]=O)C[N+](=O)[O-],101.1
C-H,[CH2]C(C[N+](=O)[O-])C(=O)OC + [H],102.7